## Calculated enthalpies of isomers (isolated molecules, 298.15 K)

### C6H11BrN2O2 (±0.5 kcal/mol)

isomer: ΔH relative to the lowest isomer listed (kcal/mol)
CC(=O)ON1CCN(Br)CC1: 32.3
CC(=O)NN1CCO[C@H](Br)C1: 1.0
CC(=O)N[C@H]1CN(Br)CCO1: 0.0

### C13H16O2S (±0.3 kcal/mol)

C=CO[C@H](/C=C\Cc1ccccc1)[S@](C)=O: 1.0
C=CO[C@H](/C=C\Cc1ccccc1)[S@@](C)=O: 0.7
C=CO[C@H](/C=C/Cc1ccccc1)[S@](C)=O: 0.5
C=CO[C@H](/C=C/Cc1ccccc1)[S@@](C)=O: 0.0

### C7H10Si (±0.4 kcal/mol)

C#C[C@H]1C[C@H]1/C=C/[SiH3]: 13.9
CC#CC1=C[C@H]([SiH3])C1: 9.9
C=C([SiH3])/C=C/C#CC: 0.0

### C6H7ClO2 (±0.19 kcal/mol)

O=C(/C=C\Cl)C[C@H]1CO1: 2.6
O=C(/C=C/Cl)C[C@H]1CO1: 0.0

### C12H17N5S2 (±0.3 kcal/mol)

C(=N/c1cncs1)/N1CN[C@]23CCCS[C@@H]2CN[C@@H]13: 47.6
C(=N/c1cncs1)/N1CN[C@]23CCCS[C@H]2CN[C@@H]13: 22.9
C(=N\c1cncs1)/N1CN[C@]23CCCS[C@H]2CN[C@@H]13: 18.4
C(=N\c1cncs1)/N1CN[C@]23CCCS[C@H]2CN[C@H]13: 0.0

### C17H22N4S2 (±0.3 kcal/mol)

c1ccc2cc(NC[C@H]3CCSCN[C@@H]4SCN[C@@H]34)ncc2c1: 2.9
c1ccc2cc(NC[C@H]3CCSCN[C@H]4SCN[C@@H]34)ncc2c1: 2.1
c1ccc2cc(NC[C@H]3CCSCN[C@H]4SCN[C@H]34)ncc2c1: 1.2
c1ccc2cc(NC[C@H]3CCSCN[C@@H]4SCN[C@H]34)ncc2c1: 0.0

### C6H12N2OS (±0.2 kcal/mol)

CN(C)/C=C\C=N/[S@](C)=O: 10.8
CN(C)/C=C\C=N\[S@](C)=O: 4.7
CN(C)/C=C/C=N\[S@](C)=O: 3.7
CN(C)/C=C/C=N/[S@](C)=O: 0.0

### C14H25NO3S (±0.3 kcal/mol)

CCO[C@]1(CCO)C[C@H]2[C@H](CO1)C[C@H]1CCN[C@@]12S: 10.1
CCO[C@]1(CCO)C[C@H]2[C@@H](CO1)C[C@@H]1CCN[C@]12S: 5.5
CCO[C@]1(CCO)C[C@H]2[C@H](CO1)C[C@@H]1CCN[C@@]12S: 0.6
CCO[C@]1(CCO)C[C@@H]2[C@H](CO1)C[C@H]1CCN[C@]12S: 0.0